Computed geometry of c1nnc(CN[C@@H]2CC[C@@H]3CCC[C@H]4CCCC[C@@]432)o1, C16H25N3O (isolated molecules, Å, at the energy minimum):

45
C16H25N3O
H 3.590 -1.277 1.001
H -3.315 -2.173 0.640
C -0.469 -2.080 -1.335
H 2.182 0.424 1.934
H 0.331 -2.491 0.534
H -0.977 2.180 1.770
N -0.408 3.634 -2.246
H -0.456 0.968 -0.935
O 1.426 2.442 -2.534
H -1.806 -2.606 1.418
C 1.887 -1.440 -0.349
H 2.182 -0.897 3.074
H 0.072 -2.801 -1.950
C -1.787 -0.645 0.506
C -1.384 1.643 0.913
H -2.245 0.290 2.417
C -0.255 -0.485 0.628
H 1.929 3.565 -0.068
C 0.393 -1.640 -0.160
H -1.568 -3.804 -0.617
H -2.017 -0.333 -0.521
C -2.329 0.494 1.350
N -0.291 3.319 -3.611
H 2.104 -0.496 -0.859
C -2.231 -2.091 0.553
H 2.302 -2.228 -0.981
H -0.712 -1.237 -1.986
C 0.307 -0.603 2.055
H 1.217 2.198 -4.597
H -0.067 -1.533 2.494
H -1.903 2.367 0.285
C 0.963 3.083 -0.214
H -2.553 -2.666 -1.514
C 0.786 2.627 -3.712
C -0.204 0.983 0.136
H 1.807 1.258 -0.062
N 1.026 1.744 0.357
C 1.847 -0.601 2.078
H 2.446 -2.549 1.374
H 0.210 3.675 0.302
H -3.374 0.714 1.135
C 0.614 3.107 -1.666
C 2.524 -1.509 1.043
H -0.039 0.211 2.692
C -1.755 -2.740 -0.774

Rotational constants (GHz): 0.507, 0.255, 0.242